Geometry (calculated, gas phase, Å, at the energy minimum)

CN([C@H](Cl)/C=N\O)[C@@H]1N[C@H](C(=O)O)[C@@H](CN)S1, C8H15ClN4O3S

Rotational constants (GHz): 0.572, 0.252, 0.203

32
CN([C@H](Cl)/C=N\O)[C@@H]1N[C@H](C(=O)O)[C@@H](CN)S1
C 1.19 -1.26 -2.67
N 1.26 -0.40 -1.50
C 1.45 0.97 -1.73
Cl 0.05 1.80 -2.66
C 2.68 1.26 -2.54
N 3.84 1.45 -2.05
O 3.84 1.32 -0.66
C 0.37 -0.81 -0.44
N -1.04 -0.59 -0.70
C -1.73 -0.68 0.56
C -3.12 -0.12 0.41
O -3.43 0.75 -0.36
O -3.98 -0.67 1.28
C -0.96 0.12 1.66
C -1.19 -0.44 3.06
N -0.47 0.22 4.14
S 0.78 0.02 1.17
H 1.22 -2.30 -2.35
H 2.06 -1.08 -3.30
H 0.28 -1.09 -3.25
H 1.47 1.50 -0.78
H 2.61 1.36 -3.61
H 4.75 1.51 -0.44
H 0.53 -1.87 -0.29
H -1.19 0.33 -1.11
H -1.79 -1.72 0.88
H -4.83 -0.23 1.15
H -1.27 1.17 1.63
H -2.26 -0.40 3.29
H -0.91 -1.49 3.06
H -0.71 1.21 4.17
H 0.52 0.16 3.98

CN([C@H](Cl)/C=N\O)[C@@H]1N[C@@H](C(=O)O)[C@H](CN)S1, C8H15ClN4O3S

Rotational constants (GHz): 0.539, 0.262, 0.237

32
CN([C@H](Cl)/C=N\O)[C@@H]1N[C@@H](C(=O)O)[C@H](CN)S1
C 0.08 2.42 -0.01
N 0.81 1.32 0.62
C 2.20 1.49 0.65
Cl 3.01 1.30 -1.03
C 2.92 0.53 1.55
N 3.15 0.74 2.79
O 2.62 1.95 3.22
C 0.33 -0.01 0.36
N 0.07 -0.28 -1.05
C -0.74 -1.47 -1.16
C 0.03 -2.74 -0.85
O 1.20 -2.79 -0.56
O -0.74 -3.84 -0.98
C -1.94 -1.29 -0.21
C -3.15 -0.62 -0.88
N -2.97 0.71 -1.42
S -1.28 -0.33 1.19
H -0.98 2.29 0.20
H 0.24 2.45 -1.08
H 0.41 3.35 0.44
H 2.43 2.51 0.92
H 3.32 -0.40 1.16
H 2.89 1.98 4.14
H 1.05 -0.70 0.79
H 0.96 -0.39 -1.52
H -1.11 -1.57 -2.19
H -0.18 -4.60 -0.79
H -2.26 -2.26 0.16
H -3.97 -0.59 -0.17
H -3.47 -1.28 -1.70
H -2.12 0.76 -1.96
H -2.82 1.36 -0.65